Deprotonation enthalpies, calculated (isolated molecules, 298.15 K, machine-learned potential, ±0.02 eV)

C#CCC(=O)Nc1cccc(S)c1

ion formed: atom, deprotonation enthalpy (eV)
C#CCC(=O)Nc1cccc([S-])c1: S, 14.566
C#CCC(=O)[N-]c1cccc(S)c1: N, 14.872
C#C[CH-]C(=O)Nc1cccc(S)c1: C, 14.975
[C-]#CCC(=O)Nc1cccc(S)c1: C, 15.627

CC(=O)Nc1cnccc1C

CC(=O)[N-]c1cnccc1C: N, 14.904
[CH2-]C(=O)Nc1cnccc1C: C, 15.806

CC(C)c1cccc(CCC(=O)O)c1

CC(C)c1cccc(CCC(=O)[O-])c1: O, 14.804
CC(C)c1cccc(C[CH-]C(=O)O)c1: C, 15.756

CN(CCN)C(=O)CC#N

CN(CCN)C(=O)[CH-]C#N: C, 14.935
CN(CC[NH-])C(=O)CC#N: N, 16.175

NC(=O)C1=NOCC1

[NH-]C(=O)C1=NOCC1: N, 15.426